# Calculated conformers (isolated molecules, atoms numbered as in the SMILES, hydrogens last, ±0.4 kJ/mol)

## COC(=O)[C@]12CNc3n[nH]nc3[C@@H]1NC[C@@H](S(N)(=O)=O)C2

conformer	shape	ΔE (kJ/mol)
1	C1-O2-C3-O4 -2°; O2-C3-C5-C6 -58°; C15-C16-S17-N18 63°; C16-S17-N18-H34 120°; C3 on C5 axial; C6 on C5 equatorial; C12 on C13 equatorial; S17 on C16 equatorial; hydrogen bond N14-H···O4 2.26 Å	0.00
2	C1-O2-C3-O4 -3°; O2-C3-C5-C6 -58°; C15-C16-S17-N18 -173°; C16-S17-N18-H34 -120°; C3 on C5 axial; C6 on C5 equatorial; C12 on C13 equatorial; S17 on C16 equatorial; hydrogen bond N14-H···O4 2.27 Å	0.85
3	C1-O2-C3-O4 4°; O2-C3-C5-C6 114°; C15-C16-S17-N18 -62°; C16-S17-N18-H34 -116°; C3 on C5 axial; C6 on C5 equatorial; C12 on C13 equatorial; S17 on C16 equatorial	5.59
4	C1-O2-C3-O4 4°; O2-C3-C5-C6 117°; C15-C16-S17-N18 63°; C16-S17-N18-H34 119°; C3 on C5 axial; C6 on C5 equatorial; C12 on C13 equatorial; S17 on C16 equatorial	5.93
5	C1-O2-C3-O4 0°; O2-C3-C5-C6 91°; C15-C16-S17-N18 -173°; C16-S17-N18-H34 110°; C3 on C5 axial; C6 on C5 equatorial; C12 on C13 equatorial; S17 on C16 equatorial	5.97

## COC(=O)[C@]12CS[C@](N)(B(O)O)O[C@H]1[C@@H](N)CO2

conformer	shape	ΔE (kJ/mol)
1	C1-O2-C3-O4 0°; O2-C3-C5-C6 -33°; S7-C8-N9-H24 52°; S7-C8-B10-O11 55°; C8-B10-O11-H26 177°	0.00
2	C1-O2-C3-O4 0°; O2-C3-C5-C6 -85°; S7-C8-N9-H24 -171°; S7-C8-B10-O11 147°; C8-B10-O11-H26 177°; hydrogen bond O12-H···O4 1.93 Å	2.32
3	C1-O2-C3-O4 -1°; O2-C3-C5-C6 161°; S7-C8-N9-H24 73°; S7-C8-B10-O11 -40°; C8-B10-O11-H26 -175°; hydrogen bond O12-H···N9 2.16 Å	13.04
4	C1-O2-C3-O4 1°; O2-C3-C5-C6 -39°; S7-C8-N9-H24 171°; S7-C8-B10-O11 -161°; C8-B10-O11-H26 -175°	26.04
5	C1-O2-C3-O4 0°; O2-C3-C5-C6 -35°; S7-C8-N9-H24 175°; S7-C8-B10-O11 -178°; C8-B10-O11-H26 -179°	31.12

## COC(=O)[C@]12CS[C@]1(C(C)=O)CC[C@]2(C)CO

conformer	shape	ΔE (kJ/mol)
1	C1-O2-C3-O4 -1°; O2-C3-C5-C6 -47°; S7-C8-C9-C10 -84°; C13-C14-C16-O17 -31°; C14-C16-O17-H35 -61°; hydrogen bond O17-H···O4 1.94 Å	0.00
2	C1-O2-C3-O4 0°; O2-C3-C5-C6 -42°; S7-C8-C9-C10 -85°; C13-C14-C16-O17 -177°; C14-C16-O17-H35 -68°	1.89
3	C1-O2-C3-O4 -2°; O2-C3-C5-C6 116°; S7-C8-C9-C10 -85°; C13-C14-C16-O17 -46°; C14-C16-O17-H35 -157°	4.19
4	C1-O2-C3-O4 -2°; O2-C3-C5-C6 -40°; S7-C8-C9-C10 -86°; C13-C14-C16-O17 -179°; C14-C16-O17-H35 177°	4.38

## COC(=O)[C@]12CS[C@]1(C(C)=O)CC[C@@]2(C)CO

conformer	shape	ΔE (kJ/mol)
1	C1-O2-C3-O4 0°; O2-C3-C5-C6 -47°; S7-C8-C9-C10 -87°; C13-C14-C16-O17 162°; C14-C16-O17-H35 -92°; hydrogen bond O17-H···O11 2.07 Å	0.00
2	C1-O2-C3-O4 2°; O2-C3-C5-C6 140°; S7-C8-C9-C10 -86°; C13-C14-C16-O17 162°; C14-C16-O17-H35 -92°; hydrogen bond O17-H···O11 2.08 Å	7.01
3	C1-O2-C3-O4 0°; O2-C3-C5-C6 -47°; S7-C8-C9-C10 -84°; C13-C14-C16-O17 175°; C14-C16-O17-H35 -156°	8.15
4	C1-O2-C3-O4 1°; O2-C3-C5-C6 -52°; S7-C8-C9-C10 -84°; C13-C14-C16-O17 -60°; C14-C16-O17-H35 100°	12.35